## Calculated bond lengths and angles (isolated molecules, atoms numbered as in the SMILES, hydrogens last)

### C=C(C)CC(=O)O/N=C/CCO

bond	length (Å)
C1=C2	1.333
C2-C3	1.498
C2-C4	1.501
C4-C5	1.511
C5=O6	1.194
C5-O7	1.371
O7-N8	1.415
N8=C9	1.272
C9-C10	1.494
C10-C11	1.522
C11-O12	1.411
C1-H13	1.081
C1-H14	1.081
C3-H15	1.087
C3-H16	1.090
C3-H17	1.092
C4-H18	1.091
C4-H19	1.092
C9-H20	1.087
C10-H21	1.093
C10-H22	1.093
C11-H23	1.093
C11-H24	1.088
O12-H25	0.963

angle	value (degrees)
C1-C2-C3	122.8
C1-C2-C4	120.9
C3-C2-C4	116.3
C2-C4-C5	112.8
C4-C5-O6	127.0
C4-C5-O7	108.6
O6-C5-O7	124.4
C5-O7-N8	111.5
O7-N8-C9	110.1
N8-C9-C10	118.8
C9-C10-C11	113.8
C10-C11-O12	112.8

### C=C(C)CC(=O)O/N=C/CN

bond	length (Å)
C1=C2	1.333
C2-C3	1.498
C2-C4	1.501
C4-C5	1.513
C5=O6	1.193
C5-O7	1.370
O7-N8	1.418
N8=C9	1.271
C9-C10	1.502
C10-N11	1.448
C1-H12	1.081
C1-H13	1.081
C3-H14	1.088
C3-H15	1.089
C3-H16	1.092
C4-H17	1.090
C4-H18	1.093
C9-H19	1.088
C10-H20	1.092
C10-H21	1.092
N11-H22	1.012
N11-H23	1.012

angle	value (degrees)
C1-C2-C3	122.7
C1-C2-C4	120.7
C3-C2-C4	116.5
C2-C4-C5	113.1
C4-C5-O6	127.1
C4-C5-O7	107.9
O6-C5-O7	125.0
C5-O7-N8	112.4
O7-N8-C9	108.9
N8-C9-C10	119.4
C9-C10-N11	116.8

### C=C(C)CC(=O)O/N=C\CN

bond	length (Å)
C1=C2	1.333
C2-C3	1.498
C2-C4	1.502
C4-C5	1.509
C5=O6	1.196
C5-O7	1.373
O7-N8	1.417
N8=C9	1.275
C9-C10	1.497
C10-N11	1.459
C1-H12	1.081
C1-H13	1.081
C3-H14	1.092
C3-H15	1.088
C3-H16	1.089
C4-H17	1.089
C4-H18	1.091
C9-H19	1.083
C10-H20	1.091
C10-H21	1.093
N11-H22	1.010
N11-H23	1.011

angle	value (degrees)
C1-C2-C3	122.6
C1-C2-C4	120.6
C3-C2-C4	116.8
C2-C4-C5	112.3
C4-C5-O6	125.9
C4-C5-O7	117.5
O6-C5-O7	116.6
C5-O7-N8	114.1
O7-N8-C9	109.0
N8-C9-C10	126.9
C9-C10-N11	109.5

### C=C(C)CC(=O)O/N=C/O

bond	length (Å)
C1=C2	1.334
C2-C3	1.499
C2-C4	1.511
C4-C5	1.510
C5=O6	1.194
C5-O7	1.366
O7-N8	1.417
N8=C9	1.271
C9-O10	1.337
C1-H11	1.081
C1-H12	1.081
C3-H13	1.090
C3-H14	1.091
C3-H15	1.087
C4-H16	1.090
C4-H17	1.087
C9-H18	1.082
O10-H19	0.965

angle	value (degrees)
C1-C2-C3	122.9
C1-C2-C4	120.7
C3-C2-C4	116.4
C2-C4-C5	110.5
C4-C5-O6	126.1
C4-C5-O7	108.8
O6-C5-O7	125.0
C5-O7-N8	112.2
O7-N8-C9	108.0
N8-C9-O10	120.3